Computed bond strengths (isolated molecules, 298.15 K, from a machine-learned potential, ±0.5 kcal/mol)

C#CCCC(=O)N=[N+]=[N-]

bond	radicals formed	bond dissociation enthalpy (kcal/mol)
C-C	[C]#C + [CH2]CC(=O)N=[N+]=[N-]	124.8
C-C	C#C[CH2] + [CH2]C(=O)N=[N+]=[N-]	74.1
C-C	C#CC[CH2] + [N-]=[N+]=N[C]=O	90.8
C-N	C#CCC[C]=O + [N]=[N+]=[N-]	78.5
C-H	[C]#CCCC(=O)N=[N+]=[N-] + [H]	133.5
C-H	C#C[CH]CC(=O)N=[N+]=[N-] + [H]	89.6
C-H	C#CC[CH]C(=O)N=[N+]=[N-] + [H]	94.0

C=C(C)CC(=O)N=[N+]=[N-]

bond	radicals formed	bond dissociation enthalpy (kcal/mol)
C-C	C=[C]CC(=O)N=[N+]=[N-] + [CH3]	101.0
C-C	C=[C]C + [CH2]C(=O)N=[N+]=[N-]	93.4
C-C	[CH2]C(=C)C + [N-]=[N+]=N[C]=O	76.4
C-N	C=C(C)C[C]=O + [N]=[N+]=[N-]	77.9
C-H	[CH]=C(C)CC(=O)N=[N+]=[N-] + [H]	112.3
C-H	[CH2]C(=C)CC(=O)N=[N+]=[N-] + [H]	89.0
C-H	C=C(C)[CH]C(=O)N=[N+]=[N-] + [H]	82.3

CC(=O)CC(=O)N=[N+]=[N-]

bond	radicals formed	bond dissociation enthalpy (kcal/mol)
C-C	[CH3] + [N-]=[N+]=NC(=O)C[C]=O	85.4
C-C	C[C]=O + [CH2]C(=O)N=[N+]=[N-]	76.6
C-C	[CH2]C(C)=O + [N-]=[N+]=N[C]=O	82.1
C-N	CC(=O)C[C]=O + [N]=[N+]=[N-]	77.7
C-H	[CH2]C(=O)CC(=O)N=[N+]=[N-] + [H]	96.3
C-H	CC(=O)[CH]C(=O)N=[N+]=[N-] + [H]	91.5

CC(=O)CCC(=O)N=[N+]=[N-]

bond	radicals formed	bond dissociation enthalpy (kcal/mol)
C-C	[CH3] + [N-]=[N+]=NC(=O)CC[C]=O	86.2
C-C	C[C]=O + [CH2]CC(=O)N=[N+]=[N-]	85.1
C-C	[CH2]C(C)=O + [CH2]C(=O)N=[N+]=[N-]	81.3
C-C	[CH2]CC(C)=O + [N-]=[N+]=N[C]=O	91.6
C-N	CC(=O)CC[C]=O + [N]=[N+]=[N-]	79.4
C-H	[CH2]C(=O)CCC(=O)N=[N+]=[N-] + [H]	96.7
C-H	CC(=O)[CH]CC(=O)N=[N+]=[N-] + [H]	93.9
C-H	CC(=O)C[CH]C(=O)N=[N+]=[N-] + [H]	94.6